Bond strengths, computed (isolated molecules, 298.15 K, some bonds left out, ±2 kJ/mol):

**Nc1nncnc1O**

bond	radicals formed	bond dissociation enthalpy (kJ/mol)
O-H	Nc1nncnc1[O] + [H]	376
N-H	[NH]c1nncnc1O + [H]	399
C-N	[NH2] + Oc1[c]nncn1	450
C-H	Nc1nn[c]nc1O + [H]	467
C-O	Nc1[c]ncnn1 + [OH]	473

**Nc1nnn(B(O)O)n1**

bond	radicals formed	bond dissociation enthalpy (kJ/mol)
N-H	[NH]c1nnn(B(O)O)n1 + [H]	410
C-N	[NH2] + OB(O)n1n[c]nn1	484
B-N	NC1=N[N]N=N1 + O[B]O	491
O-H	Nc1nnn(B([O])O)n1 + [H]	505
B-O	Nc1nnn([B]O)n1 + [OH]	636

**Nc1nnn(CC(O)C(=O)O)c1C(=O)O**

bond	radicals formed	bond dissociation enthalpy (kJ/mol)
C-C	[CH2]n1nnc(N)c1C(=O)O + O=C(O)[CH]O	286
C-N	NC1=C(C(=O)O)[N]N=N1 + [CH2]C(O)C(=O)O	340
C-H	Nc1nnn(C[C](O)C(=O)O)c1C(=O)O + [H]	355
C-C	Nc1nnn(C[CH]O)c1C(=O)O + O=[C]O	364
C-O	Nc1nnn(C[CH]C(=O)O)c1C(=O)O + [OH]	382
C-H	Nc1nnn([CH]C(O)C(=O)O)c1C(=O)O + [H]	387
O-H	Nc1nnn(CC(O)C(=O)O)c1C([O])=O + [H]	405
N-H	[NH]c1nnn(CC(O)C(=O)O)c1C(=O)O + [H]	407
C-O	Nc1nnn(CC(O)C(=O)O)c1[C]=O + [OH]	458
C-O	Nc1nnn(CC(O)[C]=O)c1C(=O)O + [OH]	462
O-H	Nc1nnn(CC([O])C(=O)O)c1C(=O)O + [H]	464
O-H	Nc1nnn(CC(O)C([O])=O)c1C(=O)O + [H]	468
C-C	Nc1[c]n(CC(O)C(=O)O)nn1 + O=[C]O	469
C-N	[NH2] + O=C(O)c1[c]nnn1CC(O)C(=O)O	489

**Nc1nnncc1C=Nc1ncnc(COC2CCOCC2)n1**

bond	radicals formed	bond dissociation enthalpy (kJ/mol)
C-O	[CH2]c1ncnc(N=Cc2cnnnc2N)n1 + [O]C1CCOCC1	308
C-H	Nc1nnncc1C=Nc1ncnc([CH]OC2CCOCC2)n1 + [H]	333
C-O	Nc1nnncc1C=Nc1ncnc(C[O])n1 + [CH]1CCOCC1	361
C-N	[N]=Cc1cnnnc1N + [c]1ncnc(COC2CCOCC2)n1	390
C-H	Nc1nnncc1C=Nc1ncnc(CO[C]2CCOCC2)n1 + [H]	395
C-H	Nc1nnncc1C=Nc1ncnc(COC2C[CH]OCC2)n1 + [H]	397
C-C	Nc1nnncc1C=Nc1n[c]ncn1 + [CH2]OC1CCOCC1	398
C-H	Nc1nnncc1C=Nc1ncnc(COC2[CH]COCC2)n1 + [H]	422
C-H	Nc1nnncc1[C]=Nc1ncnc(COC2CCOCC2)n1 + [H]	427
N-H	[NH]c1nnncc1C=Nc1ncnc(COC2CCOCC2)n1 + [H]	443
C-H	Nc1nnn[c]c1C=Nc1ncnc(COC2CCOCC2)n1 + [H]	449
C-H	Nc1nnncc1C=Nc1n[c]nc(COC2CCOCC2)n1 + [H]	452
C-C	Nc1[c]cnnn1 + [CH]=Nc1ncnc(COC2CCOCC2)n1	459
C-N	[NH2] + [c]1nnncc1C=Nc1ncnc(COC2CCOCC2)n1	474

**Nc1nnoc1Sc1nnn[nH]1**

bond	radicals formed	bond dissociation enthalpy (kJ/mol)
C-S	Nc1nnoc1[S] + [c]1nnn[nH]1	319
N-H	[NH]c1nnoc1Sc1nnn[nH]1 + [H]	364
N-H	Nc1nnoc1SC1=NN=N[N]1 + [H]	397
C-N	[NH2] + [c]1nnoc1Sc1nnn[nH]1	494

**Nc1noc(S(=O)(=O)CC(F)F)n1**

bond	radicals formed	bond dissociation enthalpy (kJ/mol)
C-S	Nc1noc([S](=O)=O)n1 + [CH2]C(F)F	302
C-S	Nc1n[c]on1 + O=[S](=O)CC(F)F	325
C-C	[CH2]S(=O)(=O)c1nc(N)no1 + F[CH]F	397
N-H	[NH]c1noc(S(=O)(=O)CC(F)F)n1 + [H]	419
C-H	Nc1noc(S(=O)(=O)C[C](F)F)n1 + [H]	428
C-H	Nc1noc(S(=O)(=O)[CH]C(F)F)n1 + [H]	439
C-N	[NH2] + O=S(=O)(CC(F)F)c1n[c]no1	489
C-F	Nc1noc(S(=O)(=O)C[CH]F)n1 + [F]	494